Enthalpies of isomers (calculated, gas phase, 298.15 K):

**C14H16F2O (±0.7 kcal/mol)**

isomer: relative enthalpy (kcal/mol)
- COc1ccc([C@@H]2C=CCC[C@H]2C(F)F)cc1: 0.0
- COc1ccc([C@@H]2CCC=C[C@H]2C(F)F)cc1: 0.6
- C=C[C@@H](OC/C=C/c1ccc(C)cc1)C(F)F: 20.5

**C11H12N2O (±0.2 kcal/mol)**

- COc1ccc([C@@H]2C[N@@]2CC#N)cc1: 0.0
- COc1ccc([C@@H]2C[N@]2CC#N)cc1: 2.4

**C13H17NO2 (±0.3 kcal/mol)**

- O=[N+]([O-])[C@@H]1CCCC[C@H]1Cc1ccccc1: 0.0
- O=[N+]([O-])[C@@H]1CCCC[C@@H]1Cc1ccccc1: 1.6

**C7H7NO4 (±0.2 kcal/mol)**

- CC(=O)O[C@@H]1C[C@@H](C#N)C(=O)O1: 0.0
- CC(=O)O[C@@H]1C[C@H](C#N)C(=O)O1: 0.6

**C7H12O2S (±0.5 kcal/mol)**

- COC(=O)C1CCSCC1: 0.0
- C=CCC[C@@H](SC)C(=O)O: 10.2
- O=C(O)CCSCC1CC1: 16.4

**C13H9ClN4O5S (±0.3 kcal/mol)**

- CC(=O)Nc1cc2c(Cl)noc2c(/C(=C\C#N)S(N)(=O)=O)c1C=O: 0.0
- CC(=O)Nc1cc2c(Cl)noc2c(/C(=C/C#N)S(N)(=O)=O)c1C=O: 4.8